# Isomers, calculated (isolated molecules, 298.15 K)

## C9H9NO (±0.9 kJ/mol)

isomer	enthalpy above the lowest of these (kJ/mol)
O=CC/C=C\c1ccncc1	7.8
O=CC/C=C/c1ccncc1	0.0

## C10H13NOS (±1 kJ/mol)

isomer	enthalpy above the lowest of these (kJ/mol)
NC(=O)[C@H]1CC[C@@H](c2cccs2)C1	0.5
NC(=O)[C@H]1CC[C@H](c2cccs2)C1	0.0

## C6H12BrN (±0.8 kJ/mol)

isomer	enthalpy above the lowest of these (kJ/mol)
CC(C)C/C=N\CBr	11.3
CC(C)C/C=N/CBr	0.0

## C22H35N (±4 kJ/mol)

isomer	enthalpy above the lowest of these (kJ/mol)
CN(C)[C@H]1CCC[C@H](CCCc2ccccc2)[C@H]2CCC[C@H]2C1	43.4
c1c[nH]c(C[C@H]2[C@H]3CCCCCC[C@@H]3CC[C@H]3CCCC[C@@H]32)c1	0.0